**Computed bond dissociation enthalpies of FC(Cl)c1ccccc1 (isolated molecules, 298.15 K, ±0.5 kcal/mol)**

| bond | radicals formed | bond dissociation enthalpy (kcal/mol) |
| --- | --- | --- |
| C-H | FC(Cl)c1[c]cccc1 + [H] | 114.2 |
| C-H | FC(Cl)c1c[c]ccc1 + [H] | 113.0 |
| C-H | FC(Cl)c1cc[c]cc1 + [H] | 112.9 |
| C-C | F[CH]Cl + [c]1ccccc1 | 102.6 |
| C-F | [F] + Cl[CH]c1ccccc1 | 99.1 |
| C-H | F[C](Cl)c1ccccc1 + [H] | 88.6 |
| C-Cl | F[CH]c1ccccc1 + [Cl] | 72.5 |